# Conformers (calculated, gas phase, atoms numbered as in the SMILES, hydrogens last, ±0.1 kcal/mol)

## CC(C)c1nnncc1/C=N\O

| conformer | shape | relative energy (kcal/mol) |
| --- | --- | --- |
| 1 | C1-C2-C4-N5 -64°; C8-C9-C10-N11 -120°; C10-N11-O12-H22 178° | 0.00 |
| 2 | C1-C2-C4-N5 -80°; C8-C9-C10-N11 -40°; C10-N11-O12-H22 -176° | 0.02 |
| 3 | C1-C2-C4-N5 -58°; C8-C9-C10-N11 -44°; C10-N11-O12-H22 -177° | 0.07 |

## N#Cc1ccc(C[C@H](C#N)C(=O)O)cc1

| conformer | shape | relative energy (kcal/mol) |
| --- | --- | --- |
| 1 | C5-C6-C7-C8 93°; C6-C7-C8-C9 62°; C7-C8-C11-O12 -40°; C8-C11-O13-H21 178° | 0.00 |
| 2 | C5-C6-C7-C8 93°; C6-C7-C8-C9 64°; C7-C8-C11-O12 -49°; C8-C11-O13-H21 180° | 0.01 |
| 3 | C5-C6-C7-C8 -89°; C6-C7-C8-C9 -64°; C7-C8-C11-O12 1°; C8-C11-O13-H21 -180° | 0.53 |
| 4 | C5-C6-C7-C8 -90°; C6-C7-C8-C9 -65°; C7-C8-C11-O12 98°; C8-C11-O13-H21 177° | 1.10 |
| 5 | C5-C6-C7-C8 -100°; C6-C7-C8-C9 -180°; C7-C8-C11-O12 -119°; C8-C11-O13-H21 179° | 1.16 |

## OCC[C@H]1C[N@]1[C@H]1CO1

| conformer | shape | relative energy (kcal/mol) |
| --- | --- | --- |
| 1 | H10-O1-C2-C3 53°; O1-C2-C3-C4 -68°; C2-C3-C4-C5 -39°; C5-N6-C7-C8 123°; hydrogen bond O1-H···N6 2.03 Å | 0.00 |
| 2 | H10-O1-C2-C3 84°; O1-C2-C3-C4 -51°; C2-C3-C4-C5 -126°; C5-N6-C7-C8 145°; hydrogen bond O1-H···O9 2.12 Å | 0.01 |
| 3 | H10-O1-C2-C3 -51°; O1-C2-C3-C4 72°; C2-C3-C4-C5 -141°; C5-N6-C7-C8 128°; hydrogen bond O1-H···N6 2.26 Å | 0.28 |
| 4 | H10-O1-C2-C3 159°; O1-C2-C3-C4 -65°; C2-C3-C4-C5 -144°; C5-N6-C7-C8 127° | 1.37 |
| 5 | H10-O1-C2-C3 54°; O1-C2-C3-C4 -67°; C2-C3-C4-C5 -36°; C5-N6-C7-C8 -14°; hydrogen bond O1-H···N6 2.01 Å | 1.37 |